## Computed geometry and vibrations of C=C[C@@]1([P@](CF)CC(C)(C)[C@@H](C)CO)CC[C@@H](S)C1, C15H28FOPS (gas phase, Å, at the energy minimum)

47
C=C[C@@]1([P@](CF)CC(C)(C)[C@@H](C)CO)CC[C@@H](S)C1
C 2.236 -1.608 3.461
C 1.018 -1.242 3.059
C 0.652 -0.165 2.070
P 0.050 -1.079 0.551
C 1.562 -1.992 0.045
F 2.700 -1.194 -0.106
C 0.021 0.270 -0.723
C -1.173 0.236 -1.704
C -2.453 0.476 -0.897
C -0.992 1.401 -2.679
C -1.266 -1.120 -2.459
C -2.634 -1.360 -3.101
C -0.233 -1.310 -3.560
O 1.088 -1.199 -3.043
C -0.543 0.645 2.640
C 0.124 1.799 3.377
C 1.185 2.224 2.372
S 2.524 3.258 3.021
C 1.763 0.899 1.845
H 2.354 -2.421 4.164
H 3.138 -1.129 3.109
H 0.166 -1.796 3.443
H 1.369 -2.467 -0.916
H 1.790 -2.746 0.797
H -0.025 1.223 -0.189
H 0.962 0.251 -1.268
H -2.338 1.375 -0.288
H -2.666 -0.360 -0.229
H -3.315 0.629 -1.545
H -1.785 1.424 -3.429
H -1.027 2.346 -2.135
H -0.031 1.347 -3.188
H -1.109 -1.912 -1.719
H -2.621 -2.286 -3.677
H -3.420 -1.450 -2.356
H -2.903 -0.552 -3.784
H -0.380 -2.301 -3.997
H -0.398 -0.571 -4.351
H 1.708 -1.363 -3.755
H -1.160 1.042 1.830
H -1.186 0.027 3.267
H 0.607 1.444 4.290
H -0.560 2.606 3.638
H 0.708 2.764 1.553
H 1.770 4.317 3.341
H 2.652 0.638 2.419
H 2.073 0.984 0.808

Frequencies (harmonic, cm-1): 20, 26, 51, 59, 69, 71, 96, 113, 116, 140, 164, 184, 193, 214, 219, 234, 242, 258, 271, 280, 284, 292, 312, 319, 331, 347, 369, 387, 405, 416, 419, 448, 463, 471, 522, 542, 552, 627, 676, 706, 721, 764, 792, 797, 825, 867, 872, 888, 897, 932, 936, 948, 955, 956, 966, 969, 989, 1004, 1018, 1020, 1026, 1040, 1058, 1070, 1082, 1102, 1130, 1134, 1146, 1155, 1199, 1202, 1216, 1241, 1261, 1269, 1272, 1278, 1291, 1298, 1301, 1311, 1335, 1343, 1344, 1350, 1354, 1359, 1382, 1398, 1410, 1421, 1448, 1454, 1457, 1467, 1490, 1492, 1494, 1498, 1504, 1505, 1508, 1517, 1526, 1533, 1678, 2698, 3003, 3010, 3024, 3027, 3031, 3036, 3038, 3044, 3045, 3051, 3068, 3081, 3094, 3097, 3099, 3102, 3109, 3112, 3115, 3125, 3130, 3133, 3139, 3145, 3156, 3241, 3853
Zero-point energy: 11.108 eV
Entropy at 298.15 K (vibrations below 60 cm^-1 counted as 60): 660.5 J/(mol K)
Rotational constants (GHz): 0.476, 0.189, 0.172